# Bonds broken and formed, computed (isolated molecules, 298.15 K, bond dissociation enthalpies in kcal/mol, ±0.6 kcal/mol)

c1ccc(-c2cc(-c3ccccc3)on2)cc1 + chlorine (ClCl) -> Clc1cccc(-c2cc(-c3ccccc3)no2)c1 + hydrogen chloride (Cl): ΔH -29.0 kcal/mol
  broken: C-H in c1ccc(-c2cc(-c3ccccc3)on2)cc1 112.9, Cl-Cl in chlorine (ClCl) 57.8
  formed: C-Cl in Clc1cccc(-c2cc(-c3ccccc3)no2)c1 96.7, H-Cl in hydrogen chloride (Cl) 103.0

CC(=O)NCOc1ccccc1 + hydrogen chloride (Cl) -> CC(=O)NC(Cl)Oc1ccccc1 + hydrogen ([H][H]): ΔH 14.5 kcal/mol
  broken: C-H in CC(=O)NCOc1ccccc1 95.5, Cl-H in hydrogen chloride (Cl) 103.0
  formed: C-Cl in CC(=O)NC(Cl)Oc1ccccc1 79.9, H-H in hydrogen ([H][H]) 104.1